**Computed conformers of CC(=O)O/C=C/C(=O)OCS(C)(=O)=O (gas phase, atoms numbered as in the SMILES, hydrogens last, ±0.1 kcal/mol)**

conformer: shape, ΔE (kcal/mol)
- 1: C1-C2-O4-C5 180°; C2-O4-C5-C6 -179°; C5-C6-C7-O8 -1°; C6-C7-O9-C10 -179°; C7-O9-C10-S11 -97°, 0.00
- 2: C1-C2-O4-C5 -180°; C2-O4-C5-C6 -178°; C5-C6-C7-O8 175°; C6-C7-O9-C10 179°; C7-O9-C10-S11 -97°, 0.30
- 3: C1-C2-O4-C5 -179°; C2-O4-C5-C6 -178°; C5-C6-C7-O8 -176°; C6-C7-O9-C10 -172°; C7-O9-C10-S11 104°, 0.87
- 4: C1-C2-O4-C5 -179°; C2-O4-C5-C6 -179°; C5-C6-C7-O8 0°; C6-C7-O9-C10 -176°; C7-O9-C10-S11 105°, 0.88
- 5: C1-C2-O4-C5 179°; C2-O4-C5-C6 179°; C5-C6-C7-O8 1°; C6-C7-O9-C10 -179°; C7-O9-C10-S11 172°, 1.44